Bond dissociation enthalpy by substituent (calculated, isolated molecules, 298.15 K, from a machine-learned potential, ±0.03 eV):

substituent	molecule	product	bond dissociation enthalpy (eV)
hydroxy	CC(=O)Oc1cccc2ccc(O)cc12	CC(=O)Oc1cccc2[c]cc(O)cc12 + [H]	4.918
dimethylamino	CC(=O)Oc1cccc2ccc(N(C)C)cc12	CC(=O)Oc1cccc2[c]cc(N(C)C)cc12 + [H]	4.898
ethyl	CCc1ccc2cccc(OC(C)=O)c2c1	CCc1c[c]c2cccc(OC(C)=O)c2c1 + [H]	4.903
H	CC(=O)Oc1cccc2ccccc12	CC(=O)Oc1cccc2[c]cccc12 + [H]	4.910
methyl	CC(=O)Oc1cccc2ccc(C)cc12	CC(=O)Oc1cccc2[c]cc(C)cc12 + [H]	4.904
chloro	CC(=O)Oc1cccc2ccc(Cl)cc12	CC(=O)Oc1cccc2[c]cc(Cl)cc12 + [H]	4.920
methoxy	COc1ccc2cccc(OC(C)=O)c2c1	COc1c[c]c2cccc(OC(C)=O)c2c1 + [H]	4.914
acetyl	CC(=O)Oc1cccc2ccc(C(C)=O)cc12	CC(=O)Oc1cccc2[c]cc(C(C)=O)cc12 + [H]	4.909
isopropyl	CC(=O)Oc1cccc2ccc(C(C)C)cc12	CC(=O)Oc1cccc2[c]cc(C(C)C)cc12 + [H]	4.898
amino	CC(=O)Oc1cccc2ccc(N)cc12	CC(=O)Oc1cccc2[c]cc(N)cc12 + [H]	4.909
methoxycarbonyl	COC(=O)c1ccc2cccc(OC(C)=O)c2c1	COC(=O)c1c[c]c2cccc(OC(C)=O)c2c1 + [H]	4.918
cyclopropyl	CC(=O)Oc1cccc2ccc(C3CC3)cc12	CC(=O)Oc1cccc2[c]cc(C3CC3)cc12 + [H]	4.901
vinyl	C=Cc1ccc2cccc(OC(C)=O)c2c1	C=Cc1c[c]c2cccc(OC(C)=O)c2c1 + [H]	4.906
mercapto	CC(=O)Oc1cccc2ccc(S)cc12	CC(=O)Oc1cccc2[c]cc(S)cc12 + [H]	4.913
trifluoromethyl	CC(=O)Oc1cccc2ccc(C(F)(F)F)cc12	CC(=O)Oc1cccc2[c]cc(C(F)(F)F)cc12 + [H]	4.934
bromo	CC(=O)Oc1cccc2ccc(Br)cc12	CC(=O)Oc1cccc2[c]cc(Br)cc12 + [H]	4.917
methylsulfonyl	CC(=O)Oc1cccc2ccc(S(C)(=O)=O)cc12	CC(=O)Oc1cccc2[c]cc(S(C)(=O)=O)cc12 + [H]	4.927
ethynyl	C#Cc1ccc2cccc(OC(C)=O)c2c1	C#Cc1c[c]c2cccc(OC(C)=O)c2c1 + [H]	4.919
cyano	CC(=O)Oc1cccc2ccc(C#N)cc12	CC(=O)Oc1cccc2[c]cc(C#N)cc12 + [H]	4.936
acetamido	CC(=O)Nc1ccc2cccc(OC(C)=O)c2c1	CC(=O)Nc1c[c]c2cccc(OC(C)=O)c2c1 + [H]	4.919
carbamoyl	CC(=O)Oc1cccc2ccc(C(N)=O)cc12	CC(=O)Oc1cccc2[c]cc(C(N)=O)cc12 + [H]	4.917
tert-butyl	CC(=O)Oc1cccc2ccc(C(C)(C)C)cc12	CC(=O)Oc1cccc2[c]cc(C(C)(C)C)cc12 + [H]	4.897
nitro	CC(=O)Oc1cccc2ccc([N+](=O)[O-])cc12	CC(=O)Oc1cccc2[c]cc([N+](=O)[O-])cc12 + [H]	4.940
aminomethyl	CC(=O)Oc1cccc2ccc(CN)cc12	CC(=O)Oc1cccc2[c]cc(CN)cc12 + [H]	4.900
fluoro	CC(=O)Oc1cccc2ccc(F)cc12	CC(=O)Oc1cccc2[c]cc(F)cc12 + [H]	4.928
methylthio	CSc1ccc2cccc(OC(C)=O)c2c1	CSc1c[c]c2cccc(OC(C)=O)c2c1 + [H]	4.910
acetoxy	CC(=O)Oc1ccc2cccc(OC(C)=O)c2c1	CC(=O)Oc1c[c]c2cccc(OC(C)=O)c2c1 + [H]	4.926
carboxy	CC(=O)Oc1cccc2ccc(C(=O)O)cc12	CC(=O)Oc1cccc2[c]cc(C(=O)O)cc12 + [H]	4.925
hydroxymethyl	CC(=O)Oc1cccc2ccc(CO)cc12	CC(=O)Oc1cccc2[c]cc(CO)cc12 + [H]	4.906
formyl	CC(=O)Oc1cccc2ccc(C=O)cc12	CC(=O)Oc1cccc2[c]cc(C=O)cc12 + [H]	4.914